**Computed conformers (isolated molecules, atoms numbered as in the SMILES, hydrogens last, from a machine-learned potential, ±0.004 eV)**

N[C@@H](CO)COc1ccccc1:

conformer	shape	energy above the lowest (eV)
1	H13-N1-C2-C3 -166°; N1-C2-C3-O4 55°; C2-C3-O4-H18 -42°; N1-C2-C5-O6 62°; C2-C5-O6-C7 -177°; hydrogen bond O4-H···N1 2.23 Å	0.000
2	H13-N1-C2-C3 -80°; N1-C2-C3-O4 -57°; C2-C3-O4-H18 43°; N1-C2-C5-O6 -58°; C2-C5-O6-C7 178°; hydrogen bond O4-H···N1 2.23 Å	0.028
3	H13-N1-C2-C3 -174°; N1-C2-C3-O4 56°; C2-C3-O4-H18 -42°; N1-C2-C5-O6 173°; C2-C5-O6-C7 178°; hydrogen bond O4-H···N1 2.25 Å	0.072
4	H13-N1-C2-C3 61°; N1-C2-C3-O4 51°; C2-C3-O4-H18 53°; N1-C2-C5-O6 -68°; C2-C5-O6-C7 179°	0.078
5	H13-N1-C2-C3 -76°; N1-C2-C3-O4 -54°; C2-C3-O4-H18 39°; N1-C2-C5-O6 58°; C2-C5-O6-C7 81°; hydrogen bond O4-H···N1 2.19 Å	0.083

N[C@@H](CO)C[SiH3]:

conformer	shape	energy above the lowest (eV)
1	H7-N1-C2-C3 -168°; N1-C2-C3-O4 60°; C2-C3-O4-H12 -44°; N1-C2-C5-Si6 -180°; hydrogen bond O4-H···N1 2.27 Å	0.000
2	H7-N1-C2-C3 -165°; N1-C2-C3-O4 54°; C2-C3-O4-H12 -45°; N1-C2-C5-Si6 -70°; hydrogen bond O4-H···N1 2.17 Å	0.007
3	H7-N1-C2-C3 -77°; N1-C2-C3-O4 -57°; C2-C3-O4-H12 41°; N1-C2-C5-Si6 -66°; hydrogen bond O4-H···N1 2.22 Å	0.019
4	H7-N1-C2-C3 54°; N1-C2-C3-O4 -58°; C2-C3-O4-H12 179°; N1-C2-C5-Si6 48°	0.023
5	H7-N1-C2-C3 -164°; N1-C2-C3-O4 -53°; C2-C3-O4-H12 74°; N1-C2-C5-Si6 71°	0.048

NC[C@@H](CO)C1CCC1:

conformer	shape	energy above the lowest (eV)
1	H10-N1-C2-C3 73°; N1-C2-C3-C4 60°; C2-C3-C4-O5 -71°; C3-C4-O5-H17 50°; C2-C3-C6-C7 178°; hydrogen bond O5-H···N1 1.97 Å	0.000
2	H10-N1-C2-C3 -68°; N1-C2-C3-C4 -65°; C2-C3-C4-O5 62°; C3-C4-O5-H17 -39°; C2-C3-C6-C7 -80°; hydrogen bond O5-H···N1 1.95 Å	0.023
3	H10-N1-C2-C3 -77°; N1-C2-C3-C4 -66°; C2-C3-C4-O5 -65°; C3-C4-O5-H17 171°; C2-C3-C6-C7 165°	0.056
4	H10-N1-C2-C3 178°; N1-C2-C3-C4 -77°; C2-C3-C4-O5 64°; C3-C4-O5-H17 176°; C2-C3-C6-C7 167°; hydrogen bond N1-H···O5 2.21 Å	0.075
5	H10-N1-C2-C3 -69°; N1-C2-C3-C4 62°; C2-C3-C4-O5 64°; C3-C4-O5-H17 -64°; C2-C3-C6-C7 170°	0.097

NC[C@@H](CO)Cc1ccc(N)cc1:

conformer	shape	energy above the lowest (eV)
1	H14-N1-C2-C3 -76°; N1-C2-C3-C4 -64°; C2-C3-C4-O5 68°; C3-C4-O5-H21 -44°; C2-C3-C6-C7 54°; hydrogen bond O5-H···N1 1.99 Å	0.000
2	H14-N1-C2-C3 -173°; N1-C2-C3-C4 63°; C2-C3-C4-O5 -67°; C3-C4-O5-H21 45°; C2-C3-C6-C7 62°; hydrogen bond O5-H···N1 1.96 Å	0.005
3	H14-N1-C2-C3 71°; N1-C2-C3-C4 62°; C2-C3-C4-O5 -69°; C3-C4-O5-H21 48°; C2-C3-C6-C7 -61°; hydrogen bond O5-H···N1 1.97 Å	0.041
4	H14-N1-C2-C3 80°; N1-C2-C3-C4 -57°; C2-C3-C4-O5 -50°; C3-C4-O5-H21 -62°; C2-C3-C6-C7 63°	0.120
5	H14-N1-C2-C3 -175°; N1-C2-C3-C4 64°; C2-C3-C4-O5 -178°; C3-C4-O5-H21 169°; C2-C3-C6-C7 -63°	0.137

NC[C@@H](Cl)CO:

conformer	shape	energy above the lowest (eV)
1	H7-N1-C2-C3 -76°; N1-C2-C3-Cl4 179°; C2-C3-C5-O6 72°; C3-C5-O6-H14 -51°; hydrogen bond O6-H···N1 2.00 Å	0.000
2	H7-N1-C2-C3 -174°; N1-C2-C3-Cl4 -64°; C2-C3-C5-O6 -63°; C3-C5-O6-H14 41°; hydrogen bond O6-H···N1 1.97 Å	0.009
3	H7-N1-C2-C3 58°; N1-C2-C3-Cl4 60°; C2-C3-C5-O6 -59°; C3-C5-O6-H14 -61°	0.051
4	H7-N1-C2-C3 -62°; N1-C2-C3-Cl4 -61°; C2-C3-C5-O6 175°; C3-C5-O6-H14 59°	0.066
5	H7-N1-C2-C3 65°; N1-C2-C3-Cl4 -58°; C2-C3-C5-O6 -63°; C3-C5-O6-H14 -60°	0.067

NCC[C@@H](CO)Oc1ccccc1:

conformer	shape	energy above the lowest (eV)
1	H14-N1-C2-C3 179°; N1-C2-C3-C4 -74°; C2-C3-C4-C5 71°; C3-C4-C5-O6 -80°; C4-C5-O6-H23 68°; hydrogen bond O6-H···N1 1.87 Å	0.000
2	H14-N1-C2-C3 -177°; N1-C2-C3-C4 82°; C2-C3-C4-C5 -68°; C3-C4-C5-O6 66°; C4-C5-O6-H23 -63°; hydrogen bond O6-H···N1 1.84 Å	0.074
3	H14-N1-C2-C3 65°; N1-C2-C3-C4 54°; C2-C3-C4-C5 55°; C3-C4-C5-O6 52°; C4-C5-O6-H23 56°	0.100
4	H14-N1-C2-C3 79°; N1-C2-C3-C4 -53°; C2-C3-C4-C5 -175°; C3-C4-C5-O6 61°; C4-C5-O6-H23 53°	0.103
5	H14-N1-C2-C3 179°; N1-C2-C3-C4 179°; C2-C3-C4-C5 79°; C3-C4-C5-O6 -177°; C4-C5-O6-H23 -54°	0.120